Calculated bond strengths (gas phase, 298.15 K, machine-learned potential, ±0.5 kcal/mol):

**CS(=O)(=O)CC(O)CF**

{"bond": "C-S", "radicals_formed": "[CH3] (methyl radical) + O=[S](=O)CC(O)CF", "bond_dissociation_enthalpy_kcal_per_mol": 72.9}
{"bond": "C-S", "radicals_formed": "C[S](=O)=O + [CH2]C(O)CF", "bond_dissociation_enthalpy_kcal_per_mol": 73.4}
{"bond": "C-C", "radicals_formed": "CS(=O)(=O)C[CH]O + [CH2]F", "bond_dissociation_enthalpy_kcal_per_mol": 85.8}
{"bond": "C-C", "radicals_formed": "[CH2]S(C)(=O)=O + O[CH]CF", "bond_dissociation_enthalpy_kcal_per_mol": 90.6}
{"bond": "C-H", "radicals_formed": "CS(=O)(=O)C[C](O)CF + [H] (hydrogen atom)", "bond_dissociation_enthalpy_kcal_per_mol": 92.5}
{"bond": "C-O", "radicals_formed": "CS(=O)(=O)C[CH]CF + [OH] (hydroxyl radical)", "bond_dissociation_enthalpy_kcal_per_mol": 96.2}
{"bond": "C-H", "radicals_formed": "CS(=O)(=O)CC(O)[CH]F + [H] (hydrogen atom)", "bond_dissociation_enthalpy_kcal_per_mol": 101.5}
{"bond": "C-H", "radicals_formed": "CS(=O)(=O)[CH]C(O)CF + [H] (hydrogen atom)", "bond_dissociation_enthalpy_kcal_per_mol": 102.5}
{"bond": "C-H", "radicals_formed": "[CH2]S(=O)(=O)CC(O)CF + [H] (hydrogen atom)", "bond_dissociation_enthalpy_kcal_per_mol": 104.5}
{"bond": "O-H", "radicals_formed": "CS(=O)(=O)CC([O])CF + [H] (hydrogen atom)", "bond_dissociation_enthalpy_kcal_per_mol": 110.5}
{"bond": "C-F", "radicals_formed": "[CH2]C(O)CS(C)(=O)=O + [F] (fluorine atom)", "bond_dissociation_enthalpy_kcal_per_mol": 113.5}

**CS(=O)(=O)CC(O)CS**

{"bond": "C-S", "radicals_formed": "[CH3] (methyl radical) + O=[S](=O)CC(O)CS", "bond_dissociation_enthalpy_kcal_per_mol": 72.5}
{"bond": "C-S", "radicals_formed": "C[S](=O)=O + [CH2]C(O)CS", "bond_dissociation_enthalpy_kcal_per_mol": 73.4}
{"bond": "C-S", "radicals_formed": "[CH2]C(O)CS(C)(=O)=O + [SH] (sulfanyl radical)", "bond_dissociation_enthalpy_kcal_per_mol": 76.5}
{"bond": "C-C", "radicals_formed": "CS(=O)(=O)C[CH]O + [CH2]S", "bond_dissociation_enthalpy_kcal_per_mol": 78.5}
{"bond": "S-H", "radicals_formed": "CS(=O)(=O)CC(O)C[S] + [H] (hydrogen atom)", "bond_dissociation_enthalpy_kcal_per_mol": 87.7}
{"bond": "C-C", "radicals_formed": "[CH2]S(C)(=O)=O + O[CH]CS", "bond_dissociation_enthalpy_kcal_per_mol": 89.7}
{"bond": "C-H", "radicals_formed": "CS(=O)(=O)C[C](O)CS + [H] (hydrogen atom)", "bond_dissociation_enthalpy_kcal_per_mol": 90.4}
{"bond": "C-H", "radicals_formed": "CS(=O)(=O)CC(O)[CH]S + [H] (hydrogen atom)", "bond_dissociation_enthalpy_kcal_per_mol": 94.7}
{"bond": "C-O", "radicals_formed": "CS(=O)(=O)C[CH]CS + [OH] (hydroxyl radical)", "bond_dissociation_enthalpy_kcal_per_mol": 95.5}
{"bond": "C-H", "radicals_formed": "CS(=O)(=O)[CH]C(O)CS + [H] (hydrogen atom)", "bond_dissociation_enthalpy_kcal_per_mol": 101.0}
{"bond": "C-H", "radicals_formed": "[CH2]S(=O)(=O)CC(O)CS + [H] (hydrogen atom)", "bond_dissociation_enthalpy_kcal_per_mol": 105.2}
{"bond": "O-H", "radicals_formed": "CS(=O)(=O)CC([O])CS + [H] (hydrogen atom)", "bond_dissociation_enthalpy_kcal_per_mol": 109.2}

**CSCC(O)CBr**

{"bond": "C-Br", "radicals_formed": "[CH2]C(O)CSC + [Br] (bromine atom)", "bond_dissociation_enthalpy_kcal_per_mol": 71.7}
{"bond": "C-S", "radicals_formed": "[CH3] (methyl radical) + OC(C[S])CBr", "bond_dissociation_enthalpy_kcal_per_mol": 73.8}
{"bond": "C-S", "radicals_formed": "C[S] + [CH2]C(O)CBr", "bond_dissociation_enthalpy_kcal_per_mol": 74.2}
{"bond": "C-C", "radicals_formed": "[CH2]SC + O[CH]CBr", "bond_dissociation_enthalpy_kcal_per_mol": 76.5}
{"bond": "C-C", "radicals_formed": "CSC[CH]O + [CH2]Br", "bond_dissociation_enthalpy_kcal_per_mol": 85.3}
{"bond": "C-H", "radicals_formed": "CSC[C](O)CBr + [H] (hydrogen atom)", "bond_dissociation_enthalpy_kcal_per_mol": 91.0}
{"bond": "C-O", "radicals_formed": "CSC[CH]CBr + [OH] (hydroxyl radical)", "bond_dissociation_enthalpy_kcal_per_mol": 93.4}
{"bond": "C-H", "radicals_formed": "CS[CH]C(O)CBr + [H] (hydrogen atom)", "bond_dissociation_enthalpy_kcal_per_mol": 93.9}
{"bond": "C-H", "radicals_formed": "[CH2]SCC(O)CBr + [H] (hydrogen atom)", "bond_dissociation_enthalpy_kcal_per_mol": 94.1}
{"bond": "C-H", "radicals_formed": "CSCC(O)[CH]Br + [H] (hydrogen atom)", "bond_dissociation_enthalpy_kcal_per_mol": 99.8}
{"bond": "O-H", "radicals_formed": "CSCC([O])CBr + [H] (hydrogen atom)", "bond_dissociation_enthalpy_kcal_per_mol": 108.6}

**CSCC(O)CC#N**

{"bond": "C-S", "radicals_formed": "[CH3] (methyl radical) + N#CCC(O)C[S]", "bond_dissociation_enthalpy_kcal_per_mol": 74.5}
{"bond": "C-S", "radicals_formed": "C[S] + [CH2]C(O)CC#N", "bond_dissociation_enthalpy_kcal_per_mol": 75.7}
{"bond": "C-C", "radicals_formed": "CSC[CH]O + [CH2]C#N", "bond_dissociation_enthalpy_kcal_per_mol": 79.2}
{"bond": "C-C", "radicals_formed": "[CH2]SC + N#CC[CH]O", "bond_dissociation_enthalpy_kcal_per_mol": 82.2}
{"bond": "C-H", "radicals_formed": "CSC[C](O)CC#N + [H] (hydrogen atom)", "bond_dissociation_enthalpy_kcal_per_mol": 93.7}
{"bond": "C-H", "radicals_formed": "[CH2]SCC(O)CC#N + [H] (hydrogen atom)", "bond_dissociation_enthalpy_kcal_per_mol": 94.3}
{"bond": "C-H", "radicals_formed": "CSCC(O)[CH]C#N + [H] (hydrogen atom)", "bond_dissociation_enthalpy_kcal_per_mol": 94.4}
{"bond": "C-H", "radicals_formed": "CS[CH]C(O)CC#N + [H] (hydrogen atom)", "bond_dissociation_enthalpy_kcal_per_mol": 94.8}
{"bond": "C-O", "radicals_formed": "CSC[CH]CC#N + [OH] (hydroxyl radical)", "bond_dissociation_enthalpy_kcal_per_mol": 97.2}
{"bond": "O-H", "radicals_formed": "CSCC([O])CC#N + [H] (hydrogen atom)", "bond_dissociation_enthalpy_kcal_per_mol": 107.5}
{"bond": "C-C", "radicals_formed": "[CH2]C(O)CSC + [C]#N", "bond_dissociation_enthalpy_kcal_per_mol": 121.9}

**CSCC(O)CC(N)=O**

{"bond": "C-S", "radicals_formed": "[CH3] (methyl radical) + NC(=O)CC(O)C[S]", "bond_dissociation_enthalpy_kcal_per_mol": 73.5}
{"bond": "C-S", "radicals_formed": "C[S] + [CH2]C(O)CC(N)=O", "bond_dissociation_enthalpy_kcal_per_mol": 74.7}
{"bond": "C-C", "radicals_formed": "[CH2]SC + NC(=O)C[CH]O", "bond_dissociation_enthalpy_kcal_per_mol": 79.0}
{"bond": "C-C", "radicals_formed": "CSC[CH]O + [CH2]C(N)=O", "bond_dissociation_enthalpy_kcal_per_mol": 84.1}
{"bond": "C-C", "radicals_formed": "[CH2]C(O)CSC + N[C]=O", "bond_dissociation_enthalpy_kcal_per_mol": 90.0}
{"bond": "C-H", "radicals_formed": "CSC[C](O)CC(N)=O + [H] (hydrogen atom)", "bond_dissociation_enthalpy_kcal_per_mol": 92.6}
{"bond": "C-H", "radicals_formed": "[CH2]SCC(O)CC(N)=O + [H] (hydrogen atom)", "bond_dissociation_enthalpy_kcal_per_mol": 94.4}
{"bond": "C-H", "radicals_formed": "CS[CH]C(O)CC(N)=O + [H] (hydrogen atom)", "bond_dissociation_enthalpy_kcal_per_mol": 94.6}
{"bond": "C-O", "radicals_formed": "CSC[CH]CC(N)=O + [OH] (hydroxyl radical)", "bond_dissociation_enthalpy_kcal_per_mol": 97.4}
{"bond": "C-H", "radicals_formed": "CSCC(O)[CH]C(N)=O + [H] (hydrogen atom)", "bond_dissociation_enthalpy_kcal_per_mol": 97.4}
{"bond": "C-N", "radicals_formed": "CSCC(O)C[C]=O + [NH2] (amino radical)", "bond_dissociation_enthalpy_kcal_per_mol": 100.5}
{"bond": "O-H", "radicals_formed": "CSCC([O])CC(N)=O + [H] (hydrogen atom)", "bond_dissociation_enthalpy_kcal_per_mol": 108.5}
{"bond": "N-H", "radicals_formed": "CSCC(O)CC([NH])=O + [H] (hydrogen atom)", "bond_dissociation_enthalpy_kcal_per_mol": 113.9}

**CSCC(O)CC1CC1**

{"bond": "C-S", "radicals_formed": "[CH3] (methyl radical) + OC(C[S])CC1CC1", "bond_dissociation_enthalpy_kcal_per_mol": 73.8}
{"bond": "C-S", "radicals_formed": "C[S] + [CH2]C(O)CC1CC1", "bond_dissociation_enthalpy_kcal_per_mol": 75.5}
{"bond": "C-C", "radicals_formed": "[CH2]SC + O[CH]CC1CC1", "bond_dissociation_enthalpy_kcal_per_mol": 80.4}
{"bond": "C-C", "radicals_formed": "CSC[CH]O + [CH2]C1CC1", "bond_dissociation_enthalpy_kcal_per_mol": 82.8}
{"bond": "C-H", "radicals_formed": "CSC[C](O)CC1CC1 + [H] (hydrogen atom)", "bond_dissociation_enthalpy_kcal_per_mol": 93.0}
{"bond": "C-H", "radicals_formed": "[CH2]SCC(O)CC1CC1 + [H] (hydrogen atom)", "bond_dissociation_enthalpy_kcal_per_mol": 94.3}
{"bond": "C-H", "radicals_formed": "CS[CH]C(O)CC1CC1 + [H] (hydrogen atom)", "bond_dissociation_enthalpy_kcal_per_mol": 95.2}
{"bond": "C-O", "radicals_formed": "CSC[CH]CC1CC1 + [OH] (hydroxyl radical)", "bond_dissociation_enthalpy_kcal_per_mol": 96.3}
{"bond": "C-H", "radicals_formed": "CSCC(O)[CH]C1CC1 + [H] (hydrogen atom)", "bond_dissociation_enthalpy_kcal_per_mol": 98.1}
{"bond": "C-C", "radicals_formed": "[CH2]C(O)CSC + [CH]1CC1", "bond_dissociation_enthalpy_kcal_per_mol": 99.6}
{"bond": "C-H", "radicals_formed": "CSCC(O)C[C]1CC1 + [H] (hydrogen atom)", "bond_dissociation_enthalpy_kcal_per_mol": 106.8}
{"bond": "O-H", "radicals_formed": "CSCC([O])CC1CC1 + [H] (hydrogen atom)", "bond_dissociation_enthalpy_kcal_per_mol": 107.6}
{"bond": "C-H", "radicals_formed": "CSCC(O)CC1[CH]C1 + [H] (hydrogen atom)", "bond_dissociation_enthalpy_kcal_per_mol": 108.8}

**CSCC(O)CCO**

{"bond": "C-S", "radicals_formed": "[CH3] (methyl radical) + OCCC(O)C[S]", "bond_dissociation_enthalpy_kcal_per_mol": 73.3}
{"bond": "C-S", "radicals_formed": "C[S] + [CH2]C(O)CCO", "bond_dissociation_enthalpy_kcal_per_mol": 74.8}
{"bond": "C-C", "radicals_formed": "[CH2]SC + O[CH]CCO", "bond_dissociation_enthalpy_kcal_per_mol": 78.6}
{"bond": "C-C", "radicals_formed": "CSC[CH]O + [CH2]CO", "bond_dissociation_enthalpy_kcal_per_mol": 86.2}
{"bond": "C-C", "radicals_formed": "[CH2]C(O)CSC + [CH2]O", "bond_dissociation_enthalpy_kcal_per_mol": 88.1}
{"bond": "C-H", "radicals_formed": "CSCC(O)C[CH]O + [H] (hydrogen atom)", "bond_dissociation_enthalpy_kcal_per_mol": 92.1}
{"bond": "C-H", "radicals_formed": "CSC[C](O)CCO + [H] (hydrogen atom)", "bond_dissociation_enthalpy_kcal_per_mol": 92.5}
{"bond": "C-H", "radicals_formed": "[CH2]SCC(O)CCO + [H] (hydrogen atom)", "bond_dissociation_enthalpy_kcal_per_mol": 94.1}
{"bond": "C-H", "radicals_formed": "CS[CH]C(O)CCO + [H] (hydrogen atom)", "bond_dissociation_enthalpy_kcal_per_mol": 94.1}
{"bond": "C-O", "radicals_formed": "[CH2]CC(O)CSC + [OH] (hydroxyl radical)", "bond_dissociation_enthalpy_kcal_per_mol": 94.7}
{"bond": "C-O", "radicals_formed": "CSC[CH]CCO + [OH] (hydroxyl radical)", "bond_dissociation_enthalpy_kcal_per_mol": 96.3}
{"bond": "C-H", "radicals_formed": "CSCC(O)[CH]CO + [H] (hydrogen atom)", "bond_dissociation_enthalpy_kcal_per_mol": 99.7}
{"bond": "O-H", "radicals_formed": "CSCC(O)CC[O] + [H] (hydrogen atom)", "bond_dissociation_enthalpy_kcal_per_mol": 104.7}
{"bond": "O-H", "radicals_formed": "CSCC([O])CCO + [H] (hydrogen atom)", "bond_dissociation_enthalpy_kcal_per_mol": 108.9}

**CSCC(O)CF**

{"bond": "C-S", "radicals_formed": "[CH3] (methyl radical) + OC(CF)C[S]", "bond_dissociation_enthalpy_kcal_per_mol": 73.8}
{"bond": "C-S", "radicals_formed": "C[S] + [CH2]C(O)CF", "bond_dissociation_enthalpy_kcal_per_mol": 74.1}
{"bond": "C-C", "radicals_formed": "[CH2]SC + O[CH]CF", "bond_dissociation_enthalpy_kcal_per_mol": 79.7}
{"bond": "C-C", "radicals_formed": "CSC[CH]O + [CH2]F", "bond_dissociation_enthalpy_kcal_per_mol": 86.8}
{"bond": "C-H", "radicals_formed": "CSC[C](O)CF + [H] (hydrogen atom)", "bond_dissociation_enthalpy_kcal_per_mol": 93.7}
{"bond": "C-H", "radicals_formed": "CS[CH]C(O)CF + [H] (hydrogen atom)", "bond_dissociation_enthalpy_kcal_per_mol": 94.0}
{"bond": "C-H", "radicals_formed": "[CH2]SCC(O)CF + [H] (hydrogen atom)", "bond_dissociation_enthalpy_kcal_per_mol": 94.1}
{"bond": "C-O", "radicals_formed": "CSC[CH]CF + [OH] (hydroxyl radical)", "bond_dissociation_enthalpy_kcal_per_mol": 96.1}
{"bond": "C-H", "radicals_formed": "CSCC(O)[CH]F + [H] (hydrogen atom)", "bond_dissociation_enthalpy_kcal_per_mol": 100.6}
{"bond": "O-H", "radicals_formed": "CSCC([O])CF + [H] (hydrogen atom)", "bond_dissociation_enthalpy_kcal_per_mol": 108.4}
{"bond": "C-F", "radicals_formed": "[CH2]C(O)CSC + [F] (fluorine atom)", "bond_dissociation_enthalpy_kcal_per_mol": 112.8}